## Geometry and vibrations, calculated (gas phase, Å, at the energy minimum)

### CC(C)(CC(F)(F)F)[C@@H]1CN[C@H](F)C[C@@H]1C(=O)Nc1cnccn1, C15H20F4N4O

Harmonic vibrations (cm^-1): 22, 32, 39, 48, 59, 75, 98, 105, 147, 163, 176, 192, 213, 229, 250, 270, 280, 293, 303, 316, 331, 338, 359, 374, 385, 423, 425, 452, 465, 492, 520, 538, 545, 561, 591, 618, 630, 639, 665, 685, 703, 740, 760, 773, 824, 840, 863, 864, 873, 901, 915, 948, 960, 964, 971, 986, 993, 1006, 1022, 1025, 1030, 1039, 1078, 1089, 1102, 1121, 1140, 1150, 1179, 1197, 1201, 1211, 1222, 1227, 1245, 1265, 1285, 1291, 1293, 1314, 1327, 1335, 1337, 1339, 1371, 1377, 1388, 1409, 1414, 1419, 1432, 1438, 1450, 1483, 1488, 1490, 1500, 1501, 1505, 1520, 1526, 1531, 1557, 1592, 1628, 1747, 3024, 3039, 3042, 3042, 3068, 3087, 3088, 3098, 3109, 3116, 3120, 3128, 3137, 3141, 3142, 3184, 3202, 3247, 3578, 3606
Zero-point energy: 9.686 eV
Entropy at 298.15 K (vibrations below 60 cm^-1 counted as 60): 639.8 J/(mol K)
Rotational constants (GHz): 0.361, 0.173, 0.137

44
CC(C)(CC(F)(F)F)[C@@H]1CN[C@H](F)C[C@@H]1C(=O)Nc1cnccn1 C15H20F4N4O
H 1.189 -0.207 -3.527
F -2.067 3.025 0.592
H 0.368 2.855 -0.115
H 2.385 0.802 2.059
H -0.068 -2.500 3.929
C -0.093 1.867 -0.052
N 0.078 -2.161 2.990
H 2.265 2.279 1.119
C 0.473 -1.011 -0.929
H -1.555 -1.166 -1.178
C -2.408 -0.107 -4.575
H -1.617 0.629 -6.439
H 0.189 3.128 2.234
N -0.114 0.253 -5.072
C 0.273 -1.389 0.524
C -1.396 0.286 -5.438
H -0.559 -2.097 0.551
H 0.502 1.805 3.345
C -1.566 2.123 -0.261
C 0.158 -0.167 -3.839
H -1.104 2.004 2.639
F -2.336 1.026 -0.149
C 1.184 -2.795 2.379
H -1.240 -0.161 1.416
H -3.445 -0.085 -4.878
C 0.158 -0.707 2.923
H 2.298 0.718 0.295
H 1.840 -2.869 0.325
N -0.687 -0.985 -1.657
H 1.143 -0.354 3.239
H 0.252 1.323 -0.927
C 0.397 1.207 1.256
F 2.345 -2.709 3.186
H -0.572 -0.293 3.614
C -0.875 -0.550 -2.971
O 1.564 -0.764 -1.410
C -0.156 -0.231 1.486
N -2.153 -0.527 -3.337
C 1.503 -2.128 1.047
H 0.993 -3.863 2.290
C 1.929 1.243 1.174
F -1.771 2.604 -1.496
C -0.036 2.082 2.441
H 2.330 -1.437 1.196

### CC(C)(CC(F)(F)F)[C@@H]1CN[C@H](F)C[C@H]1C(=O)Nc1cnccn1, C15H20F4N4O

Harmonic vibrations (cm^-1): 15, 24, 33, 47, 63, 77, 94, 110, 128, 140, 151, 178, 208, 221, 240, 245, 255, 284, 304, 315, 330, 355, 362, 384, 401, 414, 424, 444, 460, 486, 516, 534, 540, 549, 594, 613, 617, 646, 694, 710, 751, 758, 773, 779, 822, 834, 863, 867, 878, 894, 903, 941, 952, 960, 966, 986, 992, 998, 1014, 1028, 1036, 1056, 1080, 1087, 1109, 1111, 1128, 1150, 1169, 1194, 1195, 1210, 1220, 1240, 1246, 1270, 1282, 1290, 1299, 1317, 1324, 1338, 1339, 1358, 1364, 1371, 1393, 1404, 1414, 1416, 1439, 1448, 1457, 1482, 1484, 1485, 1487, 1509, 1515, 1521, 1525, 1539, 1553, 1591, 1627, 1758, 3009, 3034, 3046, 3056, 3060, 3061, 3063, 3107, 3113, 3117, 3118, 3125, 3138, 3141, 3145, 3184, 3202, 3247, 3561, 3610
Zero-point energy: 9.679 eV
Entropy at 298.15 K (vibrations below 60 cm^-1 counted as 60): 647.7 J/(mol K)
Rotational constants (GHz): 0.274, 0.146, 0.107

44
CC(C)(CC(F)(F)F)[C@@H]1CN[C@H](F)C[C@H]1C(=O)Nc1cnccn1 C15H20F4N4O
F -4.953 -2.302 0.009
N 1.882 3.781 0.925
H 2.225 -1.488 -1.671
H 3.218 -0.994 -0.296
N 1.101 -3.557 -0.391
C 2.018 5.088 0.709
C 1.512 3.571 -1.430
H -2.658 -2.610 0.702
C -1.518 -0.804 0.288
H -0.599 0.123 2.025
H 2.224 5.706 1.572
H -0.007 -2.917 1.299
H 1.309 2.941 -2.280
H -1.212 -1.501 2.343
C -1.404 -0.577 1.799
C 2.324 -2.917 -0.111
C 1.088 -0.719 -0.015
C 1.155 0.643 -0.683
H 1.223 -0.620 1.064
N 1.491 1.671 0.159
H -1.801 0.470 -1.467
H -0.925 -3.510 -0.085
H -2.738 0.955 -0.048
N 1.649 4.879 -1.627
F -4.381 -0.561 1.137
C 1.900 5.637 -0.559
C 2.291 -1.489 -0.584
H -2.323 -0.145 2.188
C -1.786 0.548 -0.381
F -4.405 -0.496 -1.015
C -0.066 -2.912 0.205
C 1.628 3.028 -0.142
C -0.229 -1.471 -0.295
H -0.346 -1.507 -1.383
H -1.028 1.275 -0.103
H 2.010 6.700 -0.720
C -4.097 -1.268 0.034
H -2.567 -2.208 -1.007
H 1.138 -4.536 -0.147
H 3.143 -3.476 -0.558
C -2.679 -1.784 -0.008
H 1.613 1.469 1.139
O 0.978 0.784 -1.876
F 2.601 -2.899 1.283

### CC(C)(CC(F)(F)F)OC(=O)[C@@]1(N)C[C@H](F)c2cnncc21, C13H15F4N3O2

Harmonic vibrations (cm^-1): 18, 22, 34, 60, 64, 95, 116, 140, 154, 161, 170, 208, 215, 216, 226, 270, 283, 300, 314, 317, 326, 366, 383, 402, 421, 440, 489, 502, 503, 529, 544, 547, 563, 597, 660, 688, 709, 772, 792, 804, 817, 849, 852, 888, 900, 923, 932, 942, 959, 962, 993, 1003, 1014, 1029, 1038, 1077, 1089, 1106, 1153, 1158, 1162, 1206, 1208, 1231, 1252, 1268, 1277, 1286, 1296, 1299, 1307, 1332, 1347, 1364, 1374, 1383, 1409, 1416, 1434, 1475, 1486, 1489, 1497, 1500, 1506, 1526, 1620, 1627, 1675, 1785, 3050, 3056, 3072, 3082, 3089, 3125, 3134, 3144, 3148, 3158, 3158, 3188, 3196, 3489, 3568
Zero-point energy: 7.675 eV
Entropy at 298.15 K (vibrations below 60 cm^-1 counted as 60): 614.9 J/(mol K)
Rotational constants (GHz): 0.492, 0.188, 0.181

37
CC(C)(CC(F)(F)F)OC(=O)[C@@]1(N)C[C@H](F)c2cnncc21 C13H15F4N3O2
H -1.940 -1.918 -2.629
H 2.490 -0.206 -0.117
C 0.714 2.572 -0.253
F 0.716 -3.372 -2.013
O -0.201 -0.477 -0.222
H 0.340 4.219 -1.617
C -0.839 -2.866 -0.285
F 2.762 2.422 -1.471
N -0.784 4.394 0.083
C 0.110 -0.359 1.072
C 0.376 2.079 0.983
O -0.346 -1.023 1.968
C 0.523 -3.371 -0.688
H -1.564 -3.534 -0.750
C -0.556 2.789 1.731
H -3.335 -1.687 -0.505
H 0.948 0.451 3.280
C -1.214 -1.429 -0.666
C 0.111 3.753 -0.669
H 3.085 1.283 0.650
N 1.657 0.773 2.630
C -2.557 -1.080 -0.043
H 2.403 0.090 2.680
H -0.906 -2.989 0.793
H 1.276 1.118 -1.743
N -1.119 3.910 1.282
C 1.108 0.787 1.290
H -0.870 2.478 2.719
C -1.263 -1.201 -2.167
H -2.561 -1.257 1.028
C 2.215 0.792 0.213
H -2.784 -0.032 -0.234
H -0.282 -1.308 -2.618
C 1.720 1.687 -0.927
H -1.635 -0.197 -2.364
F 1.522 -2.657 -0.149
F 0.679 -4.633 -0.272

### CC(C)(CC(F)(F)F)c1ccccc1C[C@@H]1CC[C@@H]1C(F)F, C17H21F5

Harmonic vibrations (cm^-1): 20, 34, 44, 58, 70, 76, 92, 102, 142, 154, 182, 194, 228, 251, 264, 289, 298, 304, 313, 348, 364, 376, 395, 411, 427, 437, 498, 510, 519, 538, 544, 553, 575, 599, 618, 678, 694, 730, 755, 773, 801, 815, 845, 874, 887, 892, 906, 912, 929, 954, 960, 970, 982, 1001, 1003, 1032, 1038, 1063, 1077, 1088, 1103, 1117, 1126, 1139, 1144, 1170, 1174, 1184, 1210, 1222, 1223, 1235, 1236, 1261, 1265, 1273, 1274, 1279, 1292, 1310, 1329, 1335, 1339, 1357, 1386, 1395, 1404, 1408, 1432, 1458, 1480, 1488, 1491, 1493, 1503, 1510, 1514, 1524, 1526, 1532, 1619, 1649, 3037, 3044, 3050, 3054, 3070, 3076, 3077, 3081, 3096, 3117, 3119, 3124, 3133, 3140, 3142, 3144, 3173, 3178, 3187, 3204, 3230
Zero-point energy: 9.632 eV
Entropy at 298.15 K (vibrations below 60 cm^-1 counted as 60): 621.7 J/(mol K)
Rotational constants (GHz): 0.312, 0.215, 0.145

43
CC(C)(CC(F)(F)F)c1ccccc1C[C@@H]1CC[C@@H]1C(F)F C17H21F5
H -1.259 0.689 -2.851
C -0.599 0.691 -1.986
F -2.628 -1.358 -1.817
C 2.788 -0.397 -1.301
C 0.031 1.695 2.739
F -3.703 0.764 3.533
C 2.161 -0.385 1.365
H 1.523 0.476 -3.604
H 1.681 -1.287 -3.617
H -0.319 -0.990 1.881
F -2.073 -3.351 -2.409
H 4.839 -0.358 -0.686
H 0.931 2.291 2.618
H -0.010 1.608 -2.014
C -2.633 0.304 2.826
H -1.302 3.433 2.586
C -2.008 1.432 2.062
C -0.324 -1.890 -1.888
H -0.435 1.787 0.637
H 3.068 -0.409 -2.341
H 0.309 -2.648 -2.349
F -1.784 -1.706 -3.767
H -2.759 1.823 1.377
H -1.963 -0.188 3.532
H 1.907 -0.394 2.417
C -1.700 -2.064 -2.477
C 1.120 -0.391 0.432
H -1.662 2.476 4.032
C 3.496 -0.372 0.990
H 0.217 0.926 3.489
C 0.990 -0.462 -3.449
H -1.222 0.710 -1.099
C -1.301 2.431 3.007
C 3.809 -0.368 -0.359
C -0.612 1.099 1.465
F -3.107 -0.646 1.974
C 1.434 -0.415 -0.946
C 0.364 -0.508 -2.050
C -0.274 -0.321 1.018
H -0.427 -2.167 -0.842
H 4.273 -0.369 1.741
H 0.205 -0.527 -4.199
H -1.041 -0.665 0.330

### CC(C)(CC(F)F)[C@@H]1C[C@@H]2[C@@H](CN1)[C@@]2(C)F, C12H20F3N

Harmonic vibrations (cm^-1): 40, 60, 68, 98, 136, 154, 185, 193, 219, 233, 237, 259, 272, 290, 311, 324, 332, 358, 378, 447, 480, 486, 515, 525, 545, 564, 596, 614, 693, 740, 790, 853, 863, 873, 905, 950, 957, 957, 964, 968, 992, 1022, 1032, 1048, 1070, 1086, 1099, 1109, 1118, 1153, 1157, 1177, 1185, 1210, 1227, 1252, 1264, 1278, 1295, 1306, 1334, 1352, 1356, 1369, 1380, 1406, 1412, 1412, 1425, 1438, 1441, 1473, 1481, 1487, 1489, 1493, 1499, 1502, 1508, 1516, 1522, 1526, 3031, 3033, 3040, 3047, 3050, 3051, 3052, 3097, 3101, 3101, 3108, 3111, 3112, 3119, 3121, 3129, 3132, 3133, 3140, 3537
Zero-point energy: 8.467 eV
Entropy at 298.15 K (vibrations below 60 cm^-1 counted as 60): 531.2 J/(mol K)
Rotational constants (GHz): 0.954, 0.269, 0.253

36
CC(C)(CC(F)F)[C@@H]1C[C@@H]2[C@@H](CN1)[C@@]2(C)F C12H20F3N
H 1.481 1.457 0.457
H -0.367 2.765 0.937
H 1.934 -1.489 3.214
C 2.513 -1.844 1.193
H -1.834 3.249 0.093
H 0.421 -1.891 1.448
C -0.075 2.149 -1.683
H 2.751 -3.038 2.943
H -0.388 -2.853 -0.611
H -2.642 -0.968 -0.641
C -3.128 -0.004 -0.772
H -1.995 0.630 -2.394
H 2.368 -0.620 -0.483
C 1.027 0.516 0.765
H 3.680 -1.528 2.936
C 1.928 -0.656 0.510
C -2.252 1.034 -1.416
F -4.232 -0.199 -1.547
C -1.281 2.391 0.476
H -2.863 1.925 -1.573
H 0.560 -0.456 -1.842
H -0.613 3.006 -2.088
H 0.843 2.523 -1.231
F -3.583 0.407 0.449
N -0.076 -0.831 -1.152
C 0.446 -2.156 -0.701
H 0.747 0.609 1.815
H -1.888 1.917 1.245
H -0.972 -0.272 0.619
C 1.129 -1.947 0.626
H 1.123 -2.537 -1.464
F 3.548 -2.406 0.485
C -0.268 0.175 -0.087
C -0.962 1.423 -0.667
H 0.189 1.508 -2.524
C 2.731 -1.986 2.664

### CC(C)(CC(F)F)[C@@H]1C[C@@H]2[C@@H](CN1)[C@]2(C)F, C12H20F3N

Harmonic vibrations (cm^-1): 40, 60, 68, 98, 134, 155, 186, 189, 220, 236, 238, 258, 277, 289, 313, 323, 334, 371, 380, 431, 471, 484, 516, 518, 548, 564, 596, 620, 696, 739, 794, 852, 861, 873, 904, 949, 953, 957, 966, 973, 994, 1022, 1033, 1046, 1074, 1080, 1098, 1106, 1123, 1156, 1158, 1172, 1188, 1207, 1227, 1255, 1265, 1277, 1299, 1307, 1334, 1352, 1354, 1369, 1380, 1406, 1412, 1412, 1426, 1434, 1441, 1473, 1481, 1485, 1490, 1493, 1499, 1503, 1508, 1516, 1522, 1524, 3032, 3034, 3040, 3045, 3050, 3051, 3058, 3092, 3094, 3100, 3107, 3110, 3112, 3120, 3124, 3128, 3133, 3134, 3139, 3537
Zero-point energy: 8.467 eV
Entropy at 298.15 K (vibrations below 60 cm^-1 counted as 60): 531.0 J/(mol K)
Rotational constants (GHz): 0.954, 0.270, 0.254

36
CC(C)(CC(F)F)[C@@H]1C[C@@H]2[C@@H](CN1)[C@]2(C)F C12H20F3N
C 1.016 2.364 -0.627
H -1.355 -0.126 -0.247
H 1.552 -4.219 2.619
C 0.054 -2.128 0.873
H 1.759 -0.890 1.303
H 0.969 3.356 -1.079
H -1.010 0.233 1.969
H 0.485 1.139 1.757
H 1.332 2.490 0.407
H -1.075 2.670 1.074
H -0.173 -2.584 -1.224
H -1.602 -0.331 -2.439
F -2.020 0.840 -3.986
C 0.510 -2.053 -0.561
C 0.598 -2.359 2.249
H -1.439 3.534 -0.416
F -0.389 -2.567 3.179
N 0.528 -0.608 -0.938
H 1.479 -0.271 -0.873
H 2.569 -3.031 1.795
H -0.987 2.651 -2.564
C -0.710 1.649 -2.230
C 1.816 -3.164 2.568
H -2.366 2.097 0.011
C -0.344 0.271 -0.128
H -1.022 -2.022 0.970
C -1.813 0.715 -2.645
H 1.510 -2.457 -0.715
C -0.356 1.690 -0.730
F -2.997 1.033 -2.042
H 1.785 1.804 -1.161
H 0.164 1.337 -2.801
H 2.233 -2.856 3.526
C -1.373 2.542 0.034
C 0.732 -1.002 1.641
C -0.062 0.254 1.432